# Enthalpies of homolysis of CC(O)CC[N+](=O)[O-] (calculated, gas phase, 298.15 K, ±1.9 kJ/mol)

bond: radicals formed | enthalpy of homolysis (kJ/mol)
- C-N: [CH2]CC(C)O + O=[N+][O-] | 261
- C-C: [CH3] + O=[N+]([O-])CC[CH]O | 366
- C-C: C[CH]O + [CH2]C[N+](=O)[O-] | 371
- C-C: [CH2]C(C)O + [CH2][N+](=O)[O-] | 386
- C-H: C[C](O)CC[N+](=O)[O-] + [H] | 396
- C-O: C[CH]CC[N+](=O)[O-] + [OH] | 404
- C-H: CC(O)C[CH][N+](=O)[O-] + [H] | 405
- C-H: CC(O)[CH]C[N+](=O)[O-] + [H] | 415
- C-H: [CH2]C(O)CC[N+](=O)[O-] + [H] | 429
- O-H: CC([O])CC[N+](=O)[O-] + [H] | 445